Heats of reaction (computed, isolated molecules, 298.15 K, ±2 kJ/mol)

reaction: ΔH (kJ/mol)
- COC(C)(O)Br + chlorine (ClCl) ⇌ CC(O)(Br)OCCl + hydrogen chloride (Cl): -122
- COC(C)(O)C#N + chlorine (ClCl) ⇌ CC(O)(C#N)OCCl + hydrogen chloride (Cl): -127
- COC(C)(O)C(C)(C)C + methane (C) ⇌ ethane (CC) + COC(C)(O)C(C)C: 15
- COC(C)(O)C(C)=O + methane (C) ⇌ ethane (CC) + COC(O)C(C)=O: 32
- COC(C)(O)C(N)=O + methane (C) ⇌ acetamide (CC(N)=O) + COC(C)O: 28
- COC(C)(O)C1CC1 + chlorine (ClCl) ⇌ COC(C)(O)C1(Cl)CC1 + hydrogen chloride (Cl): -121
- COC(C)(O)C1CO1 ⇌ C=C(OC)C1CO1 + water (O): 72
- COC(C)(O)CB(O)O + methane (C) ⇌ CCB(O)O + COC(C)O: 46
- COC(C)(O)CC(C)=O ⇌ COC(C)=CC(C)=O + water (O): 57
- COC(C)(O)Cl + methane (C) ⇌ ethane (CC) + COC(O)Cl: 33
- COC(C)(O)N(C)C + chlorine (ClCl) ⇌ COC(C)(O)N(C)CCl + hydrogen chloride (Cl): -141
- COC(C)(O)NC(C)=O + methane (C) ⇌ ethane (CC) + COC(C)(O)NC=O: 39